## Vibrations, calculated (gas phase, harmonic)

### COc1ccccc1CCN, C9H13NO

Frequencies (harmonic, cm-1): 52, 85, 96, 138, 188, 243, 264, 291, 311, 347, 426, 474, 498, 528, 576, 604, 743, 747, 765, 817, 853, 865, 882, 929, 951, 988, 1017, 1064, 1081, 1097, 1137, 1165, 1180, 1183, 1211, 1223, 1247, 1282, 1319, 1345, 1366, 1389, 1398, 1475, 1481, 1494, 1505, 1507, 1517, 1536, 1637, 1651, 1665, 3023, 3034, 3053, 3087, 3092, 3105, 3158, 3172, 3189, 3207, 3221, 3491, 3576
Zero-point energy: 546 kJ/mol
Entropy at 298.15 K (vibrations below 60 cm^-1 counted as 60): 426.3 J/(mol K)
Rotational constants (GHz): 1.320, 1.026, 0.657

### COc1ccccc1CNc1cccnc1, C13H14N2O

Frequencies (harmonic, cm-1): 23, 30, 57, 97, 124, 159, 192, 244, 263, 289, 334, 339, 416, 428, 466, 491, 514, 528, 557, 583, 628, 635, 683, 721, 740, 764, 772, 807, 826, 849, 870, 909, 930, 948, 984, 990, 994, 1032, 1059, 1065, 1079, 1098, 1139, 1148, 1180, 1183, 1208, 1210, 1221, 1248, 1272, 1278, 1315, 1332, 1352, 1369, 1383, 1442, 1476, 1492, 1495, 1506, 1518, 1519, 1533, 1538, 1630, 1638, 1640, 1653, 3026, 3061, 3098, 3108, 3136, 3157, 3169, 3180, 3191, 3197, 3208, 3212, 3222, 3586
Zero-point energy: 652 kJ/mol
Entropy at 298.15 K (vibrations below 60 cm^-1 counted as 60): 487.2 J/(mol K)
Rotational constants (GHz): 0.826, 0.379, 0.326